Isomers, calculated (gas phase, 298.15 K)

**C7H10N2O2 (±0.9 kJ/mol)**

| isomer | enthalpy above the lowest of these (kJ/mol) |
| --- | --- |
| C#C[C@H]1CCNC[C@@H]1[N+](=O)[O-] | 0 |
| C#C[C@H]1CCNC[C@H]1[N+](=O)[O-] | 4 |

**C13H26BF4N2O3P (±1.4 kJ/mol)**

| isomer | enthalpy above the lowest of these (kJ/mol) |
| --- | --- |
| CN(C)[C@](N)(F)[C@H]1CC[C@@H](OC(F)(F)F)C[C@H](B(O)OP(C)C)C1 | 0 |
| CN(C)[C@](N)(F)[C@H]1CC[C@@H](OC(F)(F)F)C[C@@H](B(O)OP(C)C)C1 | 4 |
| CN(C)[C@](N)(F)[C@H]1CC[C@H](OC(F)(F)F)C[C@H](B(O)OP(C)C)C1 | 7 |
| CN(C)[C@](N)(F)[C@H]1CC[C@H](OC(F)(F)F)C[C@@H](B(O)OP(C)C)C1 | 7 |

**C12H15N7O3S2 (±1.4 kJ/mol)**

| isomer | enthalpy above the lowest of these (kJ/mol) |
| --- | --- |
| CS[C@H]1SC[C@H]([N+](=O)[O-])[C@@H](C(=O)Nc2cnnc3[nH]nnc23)[C@@H]1C | 0 |
| CS[C@H]1SC[C@H]([N+](=O)[O-])[C@H](C(=O)Nc2cnnc3[nH]nnc23)[C@@H]1C | 5 |
| CS[C@H]1SC[C@H]([N+](=O)[O-])[C@H](C(=O)Nc2cnnc3[nH]nnc23)[C@H]1C | 5 |
| CS[C@H]1SC[C@H]([N+](=O)[O-])[C@@H](C(=O)Nc2cnnc3[nH]nnc23)[C@H]1C | 10 |

**C10H9NO2S (±3 kJ/mol)**

| isomer | enthalpy above the lowest of these (kJ/mol) |
| --- | --- |
| CSc1cc2cccc(C(=O)O)c2[nH]1 | 0 |
| COC(=O)c1cc(C#N)cc(SC)c1 | 97 |
| N#CC[C@H]1COC(=O)[C@@H]1c1cccs1 | 114 |
| N#CCC(=O)CCC(=O)c1cccs1 | 134 |
| CSc1cc(Oc2ccccc2)no1 | 292 |

**C11H9NO (±1 kJ/mol)**

| isomer | enthalpy above the lowest of these (kJ/mol) |
| --- | --- |
| CC(=O)/C=C/c1ccc(C#N)cc1 | 0 |
| CC(=O)/C=C\c1ccc(C#N)cc1 | 21 |

**C10H15N5O4 (±3 kJ/mol)**

| isomer | enthalpy above the lowest of these (kJ/mol) |
| --- | --- |
| CCC(=O)NC(=O)NCc1nnn(C(=O)OC)c1C | 0 |
| COC(=O)[C@H]1Nc2[nH]nc(C(N)=O)c2C[C@H](OC)N1 | 71 |
| CC(=O)NCOC(=O)CC(C)(C)c1nnn(C=O)n1 | 74 |
| COc1ccnc(/C=N/[C@]2(N)C[C@@H](NO)OCO2)n1 | 285 |
| COC(=O)[C@]1(N)c2nnnc(N(C)C)c2O[C@@H]1OC | 296 |
| NC(=O)CN[C@H]1CC[C@@H](C(=O)c2nnon2)CCO1 | 308 |
| CN(C)C[C@](CC(=O)OC=O)(NO)c1cnncn1 | 342 |
| CO[C@]1([N+](=O)[O-])CNCC[C@H]1C(=O)Cn1ccnn1 | 476 |
| CC(=O)[C@H](O/N=C/c1nnno1)O[C@H]1CCCCN1 | 477 |
| Cc1nnnc(C=O)c1N(CN)OCC1OCCO1 | 516 |
| C#C[C@]12ON[C@H]([N+](=O)[O-])[C@H]1NCC[C@]2(NC)C(N)=O | 627 |